## Interaction energies (calculated, isolated molecules, molecules kept rigid in the shapes that they have in contact, zero with the same shapes far apart, from a machine-learned potential, ±0.4 kJ/mol)

### Clc1ccc[nH]1 and uracil, O=c1cc[nH]c(=O)[nH]1, H···O

distance (Å): interaction energy (kJ/mol)
- 1.51: -12.8
- 1.71: -31.9
- 1.91: -36.1
- 2.11: -33.9
- 2.31: -29.3
- 2.61: -22.0
- 2.91: -16.0
- 3.41: -9.2
- 3.91: -5.5
- 4.91: -2.3
- 5.91: -1.1
- 7.91: -0.4

### dimethyl sulfide, CSC and acetone, CC(C)=O, S···H

- 2.45: -9.5
- 2.65: -15.9
- 2.85: -17.4
- 3.05: -16.5
- 3.25: -14.7
- 3.55: -11.5
- 3.85: -8.8
- 4.35: -5.5
- 4.85: -3.6
- 5.85: -1.7
- 6.85: -0.9
- 8.85: -0.4

### COC(C)=C=O and chloroform, ClC(Cl)Cl, C···Cl

- 3.13: -9.5
- 3.33: -20.5
- 3.53: -23.0
- 3.73: -21.6
- 3.93: -18.7
- 4.23: -14.0
- 4.53: -10.1
- 5.03: -5.7
- 5.53: -3.2
- 6.53: -1.2
- 7.53: -0.5
- 9.53: -0.1

### CO[C@@H](C)Br and ethylene oxide, C1CO1, Br···C

- 3.38: -12.0
- 3.58: -20.4
- 3.78: -22.3
- 3.98: -21.2
- 4.18: -18.9
- 4.48: -15.0
- 4.78: -11.6
- 5.28: -7.5
- 5.78: -5.0
- 6.78: -2.4
- 7.78: -1.3
- 9.78: -0.5

### Cc1ccn[nH]1 and ethane, CC, N···C

- 2.95: -3.4
- 3.15: -9.6
- 3.35: -11.0
- 3.55: -10.2
- 3.75: -8.8
- 4.05: -6.5
- 4.35: -4.6
- 4.85: -2.6
- 5.35: -1.4
- 6.35: -0.6
- 7.35: -0.3
- 9.35: -0.1

### CO/C=C/CN and thiophene, c1ccsc1, C···S

- 3.41: -10.3
- 3.61: -15.8
- 3.81: -17.1
- 4.01: -16.3
- 4.21: -14.7
- 4.51: -11.9
- 4.81: -9.3
- 5.31: -6.0
- 5.81: -3.9
- 6.81: -1.7
- 7.81: -0.8
- 9.81: -0.2